Computed conformers (isolated molecules, atoms numbered as in the SMILES, hydrogens last, from a machine-learned potential, ±0.1 kcal/mol)

NN[C@]12COCC[C@@H]1[C@H](C(F)F)CCCO2:

conformer,shape,energy above the lowest (kcal/mol)
1,H17-N1-N2-C3 -74°; N1-N2-C3-C4 -64°; C8-C9-C10-F11 178°; N2 on C3 axial; O16 on C3 equatorial; C9 on C8 equatorial,0.00
2,H17-N1-N2-C3 -169°; N1-N2-C3-C4 -60°; C8-C9-C10-F11 65°; N2 on C3 axial; O16 on C3 equatorial; C9 on C8 equatorial,0.49
3,H17-N1-N2-C3 -60°; N1-N2-C3-C4 -61°; C8-C9-C10-F11 62°; N2 on C3 axial; O16 on C3 equatorial; C9 on C8 equatorial,1.56
4,H17-N1-N2-C3 164°; N1-N2-C3-C4 -63°; C8-C9-C10-F11 51°,3.39
5,H17-N1-N2-C3 -169°; N1-N2-C3-C4 -169°; C8-C9-C10-F11 72°,4.49

NN[C@]12CSC[C@@H](Oc3ccccc3)C[C@]1(C(=O)O)CCS2:

conformer,shape,energy above the lowest (kcal/mol)
1,H23-N1-N2-C3 -171°; N1-N2-C3-C4 -170°; C6-C7-O8-C9 -161°; C7-O8-C9-C10 9°; C15-C16-C17-O18 155°,0.00
2,H23-N1-N2-C3 -76°; N1-N2-C3-C4 -65°; C6-C7-O8-C9 -76°; C7-O8-C9-C10 -7°; C15-C16-C17-O18 105°,0.34
3,H23-N1-N2-C3 -76°; N1-N2-C3-C4 -65°; C6-C7-O8-C9 -160°; C7-O8-C9-C10 -168°; C15-C16-C17-O18 -83°,1.20
4,H23-N1-N2-C3 74°; N1-N2-C3-C4 -166°; C6-C7-O8-C9 -159°; C7-O8-C9-C10 -175°; C15-C16-C17-O18 -7°,1.25

NN[C@]12CSCC[C@H]1c1cnnc([N+](=O)[O-])c1[C@@H](O)O2:

conformer,shape,energy above the lowest (kcal/mol)
1,H21-N1-N2-C3 -94°; N1-N2-C3-C4 64°; N12-C13-N14-O15 -126°; C17-C18-O19-H33 -169°; N2 on C3 equatorial; O20 on C3 axial; C9 on C8 equatorial,0.00
2,H21-N1-N2-C3 151°; N1-N2-C3-C4 -62°; N12-C13-N14-O15 -125°; C17-C18-O19-H33 -175°; N2 on C3 equatorial; O20 on C3 axial; C9 on C8 equatorial,0.67
3,H21-N1-N2-C3 96°; N1-N2-C3-C4 -53°; N12-C13-N14-O15 -125°; C17-C18-O19-H33 -165°,1.28
4,H21-N1-N2-C3 -90°; N1-N2-C3-C4 -62°; N12-C13-N14-O15 -125°; C17-C18-O19-H33 -171°,2.52

NN[C@]12CSCC[C@@H]1c1cnnc([N+](=O)[O-])c1[C@H](O)O2:

conformer,shape,energy above the lowest (kcal/mol)
1,H21-N1-N2-C3 53°; N1-N2-C3-C4 -46°; N12-C13-N14-O15 -56°; C17-C18-O19-H33 -53°; N2 on C3 axial; O20 on C3 equatorial; C9 on C8 equatorial,0.00
2,H21-N1-N2-C3 83°; N1-N2-C3-C4 -57°; N12-C13-N14-O15 -52°; C17-C18-O19-H33 152°; N2 on C3 axial; O20 on C3 equatorial; C9 on C8 equatorial,1.54
3,H21-N1-N2-C3 -78°; N1-N2-C3-C4 173°; N12-C13-N14-O15 -57°; C17-C18-O19-H33 -56°; N2 on C3 axial; O20 on C3 equatorial; C9 on C8 equatorial,2.89
4,H21-N1-N2-C3 -87°; N1-N2-C3-C4 -59°; N12-C13-N14-O15 127°; C17-C18-O19-H33 150°; hydrogen bond N1-H···O19 2.27 Å,3.39

NN[C@]12CSCC[C@@H]1c1cnnc([N+](=O)[O-])c1[C@@H](O)O2:

conformer,shape,energy above the lowest (kcal/mol)
1,H21-N1-N2-C3 -151°; N1-N2-C3-C4 -50°; N12-C13-N14-O15 -125°; C17-C18-O19-H33 -165°; N2 on C3 axial; O20 on C3 equatorial; C9 on C8 equatorial,0.00
2,H21-N1-N2-C3 -159°; N1-N2-C3-C4 -173°; N12-C13-N14-O15 140°; C17-C18-O19-H33 -166°; N2 on C3 axial; O20 on C3 equatorial; C9 on C8 equatorial,2.12
3,H21-N1-N2-C3 -37°; N1-N2-C3-C4 -54°; N12-C13-N14-O15 53°; C17-C18-O19-H33 -162°; N2 on C3 axial; O20 on C3 equatorial; C9 on C8 equatorial; hydrogen bond N1-H···O20 2.27 Å,2.65
4,H21-N1-N2-C3 -101°; N1-N2-C3-C4 157°; N12-C13-N14-O15 56°; C17-C18-O19-H33 -164°; N2 on C3 axial; O20 on C3 equatorial; C9 on C8 equatorial,2.96
5,H21-N1-N2-C3 33°; N1-N2-C3-C4 -160°; N12-C13-N14-O15 -42°; C17-C18-O19-H33 -165°; N2 on C3 axial; O20 on C3 equatorial; C9 on C8 equatorial,3.37

NN[C@]12CSN[C@H]1NCC[C@H]2N[C@H]1CC[C@]23CCC[C@H]2C[C@@H]13:

conformer,shape,energy above the lowest (kcal/mol)
1,H23-N1-N2-C3 -103°; N1-N2-C3-C4 -63°; C10-C11-N12-C13 -72°; C11-N12-C13-C14 99°; N2 on C3 equatorial; C4 on C3 axial; N6 on C7 equatorial; N12 on C11 equatorial,0.00
2,H23-N1-N2-C3 -109°; N1-N2-C3-C4 -58°; C10-C11-N12-C13 -58°; C11-N12-C13-C14 -168°; N2 on C3 equatorial; C4 on C3 axial; N6 on C7 equatorial; N12 on C11 equatorial,0.13
3,H23-N1-N2-C3 -97°; N1-N2-C3-C4 169°; C10-C11-N12-C13 -175°; C11-N12-C13-C14 64°; N2 on C3 equatorial; C4 on C3 axial; N6 on C7 equatorial; N12 on C11 equatorial,0.82
4,H23-N1-N2-C3 -153°; N1-N2-C3-C4 -56°; C10-C11-N12-C13 -75°; C11-N12-C13-C14 97°; N2 on C3 axial; C4 on C3 equatorial; N6 on C7 axial; N12 on C11 axial; hydrogen bond N6-H···N12 2.24 Å,1.54
5,H23-N1-N2-C3 -81°; N1-N2-C3-C4 50°; C10-C11-N12-C13 -126°; C11-N12-C13-C14 69°; N2 on C3 equatorial; C4 on C3 axial; N6 on C7 equatorial; N12 on C11 equatorial,2.22